Geometry and vibrations of C#CC[P@](C)[C@@H]1NCCN1C#Cc1nncc(NC(C)=O)n1, C14H17N6OP, calculated (isolated molecules, Å, at the energy minimum)

39
C#CC[P@](C)[C@@H]1NCCN1C#Cc1nncc(NC(C)=O)n1
C 0.0753 0.9301 1.4972
C 0.7439 1.8711 3.4297
N -1.5166 1.2556 3.1042
H -2.9880 -0.3147 -2.0071
H 3.4657 4.2373 5.2674
N 1.7978 2.3962 4.1583
H 2.3804 -2.3020 -4.1997
C -2.5434 -3.1427 -2.8080
O 0.7698 3.0043 6.1006
H -3.3237 -3.6589 -2.2458
H 2.6736 2.3730 3.6604
N 0.6161 -0.4748 -2.1517
C -0.5813 1.7758 3.8866
H 3.0330 3.7619 6.9211
H -3.5703 -1.3387 -0.6834
N 1.0798 1.4443 2.2253
C 0.3605 0.4476 0.1952
H -1.9052 -3.9042 -3.2556
C 0.4978 -0.0057 -0.9225
C 1.9363 -0.7247 -2.7397
N -1.2059 0.8229 1.8889
C -3.6182 -1.5902 -4.6824
H -4.0538 -0.9707 -5.4263
N 0.3918 -2.3689 -3.4887
C 1.7759 2.9310 5.4316
H -2.2434 -0.2225 -0.3822
C 1.5772 -1.6252 -3.9228
H -0.8805 2.1137 4.8630
C -2.6854 -0.8808 -1.1268
H 1.3076 -1.0249 -4.7914
C -3.1400 -2.3155 -3.8455
H 3.8609 2.6168 5.8440
C 3.1240 3.4170 5.8978
H 0.6895 -3.0813 -2.8267
H 2.5798 -1.2427 -2.0248
P -1.5196 -2.2277 -1.5473
H -0.9790 -0.8073 -3.4892
H 2.4110 0.2093 -3.0352
C -0.3938 -1.3838 -2.7683

Harmonic vibrations (cm^-1): 14, 17, 24, 28, 39, 54, 65, 71, 83, 84, 128, 139, 155, 176, 183, 199, 219, 234, 248, 263, 289, 294, 329, 333, 345, 387, 445, 465, 474, 524, 561, 573, 578, 619, 630, 631, 641, 646, 673, 682, 688, 717, 730, 784, 807, 809, 865, 890, 913, 922, 924, 931, 933, 966, 969, 999, 1003, 1018, 1045, 1063, 1097, 1106, 1130, 1151, 1160, 1204, 1211, 1240, 1246, 1248, 1262, 1315, 1331, 1337, 1345, 1353, 1367, 1394, 1406, 1443, 1468, 1474, 1478, 1484, 1492, 1494, 1504, 1527, 1554, 1569, 1597, 1784, 2166, 2282, 3032, 3034, 3037, 3051, 3053, 3067, 3100, 3105, 3120, 3126, 3140, 3147, 3179, 3264, 3455, 3462, 3605
Zero-point energy: 189.7 kcal/mol
Entropy at 298.15 K (vibrations below 60 cm^-1 counted as 60): 679.1 J/(mol K)
Rotational constants (GHz): 0.622, 0.097, 0.087